Electron affinities of radicals (calculated, gas phase, 298.15 K, from a machine-learned potential, ±2 kJ/mol)

| radical | anion | electron affinity (kJ/mol) |
| --- | --- | --- |
| [CH2]C(=O)OC(C=C)Oc1ccccc1 | C=CC(OC([CH2-])=O)Oc1ccccc1 | 218.7 |
| [CH2]C(=O)OC(C=C)SC | C=CC(OC([CH2-])=O)SC | 206.1 |
| [CH2]C(=O)OC(C=C)[N+](=O)[O-] | C=CC(OC([CH2-])=O)[N+](=O)[O-] | 238.7 |
| [CH2]C(=O)OC(C=C)[Si](C)(C)C | C=CC(OC([CH2-])=O)[Si](C)(C)C | 189.6 |
| [CH2]C(=O)OC(C=C)c1ccc(C(F)(F)F)cc1 | C=CC(OC([CH2-])=O)c1ccc(C(F)(F)F)cc1 | 211.4 |
| [CH2]C(=O)OC(C=C)c1ccc(Cl)cc1 | C=CC(OC([CH2-])=O)c1ccc(Cl)cc1 | 202.8 |
| [CH2]C(=O)OC(C=C)c1ccc(F)cc1 | C=CC(OC([CH2-])=O)c1ccc(F)cc1 | 198.9 |
| [CH2]C(=O)OC(C=C)c1ccc([N+](=O)[O-])cc1 | C=CC(OC([CH2-])=O)c1ccc([N+](=O)[O-])cc1 | 222.4 |
| [CH2]C(=O)OC(C=C)c1ccncc1 | C=CC(OC([CH2-])=O)c1ccncc1 | 208.5 |
| C=CC(OC)OC(=O)[CH]C(C)=O | C=CC(OC)OC(=O)[CH-]C(C)=O | 300.0 |
| [CH2]C(=O)CC(=O)OC(C=C)OC | C=CC(OC)OC(=O)CC([CH2-])=O | 226.0 |
| C=CC(OC)OC(=O)[CH]C1CO1 | C=CC(OC)OC(=O)[CH-]C1CO1 | 221.1 |
| [CH2]C(=O)OC(C=C)OC | C=CC(OC)OC([CH2-])=O | 199.1 |